# Reaction thermochemistry, computed (isolated molecules, 298.15 K, machine-learned potential, ±0.6 kcal/mol)

reaction: type; heat of reaction (kcal/mol)
CC(=O)NCC(C)C=O + [H][H] (hydrogen) -> CC(=O)NCC(C)CO: hydrogenation of the C=O bond; -19.6
CC(=O)NCC(C)C=O + CN (methylamine) -> CN=CC(C)CNC(C)=O + O (water): imine formation with methylamine; -5.5
CC(=O)NCC(C)CN + C (methane) -> CC(C)CN + CNC(C)=O (N-methylacetamide): exchange of groups with methane; 7.2
CC(=O)NCC(C)Cl -> C=CCNC(C)=O + Cl (hydrogen chloride): loss of hydrogen chloride; 19.8
CC(=O)NCC(C)Cl + ClCl (chlorine) -> CC(=O)NC(Cl)C(C)Cl + Cl (hydrogen chloride): chlorination of a saturated carbon; -29.4
CC(=O)NCC(C)O + C (methane) -> CC (ethane) + CC(=O)NCCO: exchange of groups with methane; 7.0
CC(=O)NCC(C)O + C (methane) -> CC(C)O (2-propanol) + CNC(C)=O (N-methylacetamide): exchange of groups with methane; 6.7